**Geometry and vibrations of c1ccc(OCSCc2cccs2)cc1, C12H12OS2 (calculated, gas phase, Å, at the energy minimum)**

27
C12H12OS2
C -3.830 -0.707 -2.278
C -2.675 -1.381 -2.646
C -1.540 -1.359 -1.837
C -1.576 -0.652 -0.640
O -0.544 -0.578 0.256
C 0.679 -1.201 -0.061
S 1.653 -0.335 -1.306
C 1.821 1.258 -0.439
C 2.446 1.154 0.908
C 1.808 1.199 2.118
C 2.692 1.028 3.218
C 3.985 0.850 2.820
S 4.133 0.886 1.114
C -2.730 0.037 -0.265
C -3.849 0.005 -1.081
H -4.703 -0.733 -2.913
H -2.642 -1.930 -3.577
H -0.649 -1.874 -2.159
H 0.537 -2.220 -0.425
H 1.233 -1.222 0.873
H 2.409 1.877 -1.116
H 0.832 1.701 -0.346
H 0.741 1.345 2.204
H 2.383 1.036 4.252
H 4.856 0.699 3.435
H -2.728 0.579 0.669
H -4.741 0.537 -0.780

Frequencies (harmonic, cm-1): 19, 22, 38, 48, 84, 115, 165, 229, 290, 310, 314, 378, 419, 490, 495, 517, 567, 570, 610, 623, 668, 701, 710, 714, 747, 763, 763, 793, 829, 848, 868, 878, 899, 916, 976, 980, 996, 1015, 1042, 1058, 1064, 1096, 1106, 1141, 1170, 1195, 1222, 1244, 1264, 1286, 1293, 1328, 1356, 1365, 1394, 1465, 1480, 1483, 1494, 1532, 1575, 1639, 1650, 3058, 3069, 3126, 3132, 3184, 3191, 3203, 3207, 3211, 3225, 3225, 3254
Zero-point energy: 132.1 kcal/mol
Entropy at 298.15 K (vibrations below 60 cm^-1 counted as 60): 496.5 J/(mol K)
Rotational constants (GHz): 1.359, 0.226, 0.206